Computed reaction enthalpies from bond strengths (isolated molecules, 298.15 K, bond dissociation enthalpies in kJ/mol, ±1.9 kJ/mol):

CC(=O)CCC#N + N → N#CCCN + CC=O: ΔH 65.0 kJ/mol
  broken: C-C in CC(=O)CCC#N 355.2, N-H in N 448.6
  formed: C-N in N#CCCN 365.9, C-H in CC=O 372.9